Calculated torsional energies (gas phase, the rest relaxed at each angle, atoms numbered as in the SMILES, hydrogens last, machine-learned potential, ±0.1 kcal/mol):

CC[C@@H]1COC1=O

{"c1_c2_c3_c4_angle_degrees": -165, "torsional_energy_kcal_per_mol": 1.3}
{"c1_c2_c3_c4_angle_degrees": -150, "torsional_energy_kcal_per_mol": 2.5}
{"c1_c2_c3_c4_angle_degrees": -135, "torsional_energy_kcal_per_mol": 3.1}
{"c1_c2_c3_c4_angle_degrees": -120, "torsional_energy_kcal_per_mol": 2.7}
{"c1_c2_c3_c4_angle_degrees": -105, "torsional_energy_kcal_per_mol": 1.6}
{"c1_c2_c3_c4_angle_degrees": -90, "torsional_energy_kcal_per_mol": 0.5}
{"c1_c2_c3_c4_angle_degrees": -75, "torsional_energy_kcal_per_mol": 0.0}
{"c1_c2_c3_c4_angle_degrees": -60, "torsional_energy_kcal_per_mol": 0.6}
{"c1_c2_c3_c4_angle_degrees": -45, "torsional_energy_kcal_per_mol": 2.1}
{"c1_c2_c3_c4_angle_degrees": -30, "torsional_energy_kcal_per_mol": 3.6}
{"c1_c2_c3_c4_angle_degrees": -15, "torsional_energy_kcal_per_mol": 4.1}
{"c1_c2_c3_c4_angle_degrees": 0, "torsional_energy_kcal_per_mol": 3.5}
{"c1_c2_c3_c4_angle_degrees": 15, "torsional_energy_kcal_per_mol": 2.2}
{"c1_c2_c3_c4_angle_degrees": 30, "torsional_energy_kcal_per_mol": 1.0}
{"c1_c2_c3_c4_angle_degrees": 45, "torsional_energy_kcal_per_mol": 0.3}
{"c1_c2_c3_c4_angle_degrees": 60, "torsional_energy_kcal_per_mol": 0.4}
{"c1_c2_c3_c4_angle_degrees": 75, "torsional_energy_kcal_per_mol": 1.4}
{"c1_c2_c3_c4_angle_degrees": 90, "torsional_energy_kcal_per_mol": 2.8}
{"c1_c2_c3_c4_angle_degrees": 105, "torsional_energy_kcal_per_mol": 3.7}
{"c1_c2_c3_c4_angle_degrees": 120, "torsional_energy_kcal_per_mol": 3.6}
{"c1_c2_c3_c4_angle_degrees": 135, "torsional_energy_kcal_per_mol": 2.4}
{"c1_c2_c3_c4_angle_degrees": 150, "torsional_energy_kcal_per_mol": 0.9}
{"c1_c2_c3_c4_angle_degrees": 165, "torsional_energy_kcal_per_mol": 0.0}
{"c1_c2_c3_c4_angle_degrees": 180, "torsional_energy_kcal_per_mol": 0.2}

O=[N+]([O-])CCF

{"n2_c4_c5_f6_angle_degrees": -165, "torsional_energy_kcal_per_mol": 1.5}
{"n2_c4_c5_f6_angle_degrees": -150, "torsional_energy_kcal_per_mol": 2.4}
{"n2_c4_c5_f6_angle_degrees": -135, "torsional_energy_kcal_per_mol": 3.4}
{"n2_c4_c5_f6_angle_degrees": -120, "torsional_energy_kcal_per_mol": 3.7}
{"n2_c4_c5_f6_angle_degrees": -105, "torsional_energy_kcal_per_mol": 2.1}
{"n2_c4_c5_f6_angle_degrees": -90, "torsional_energy_kcal_per_mol": 0.9}
{"n2_c4_c5_f6_angle_degrees": -75, "torsional_energy_kcal_per_mol": 0.0}
{"n2_c4_c5_f6_angle_degrees": -60, "torsional_energy_kcal_per_mol": 0.0}
{"n2_c4_c5_f6_angle_degrees": -45, "torsional_energy_kcal_per_mol": 1.2}
{"n2_c4_c5_f6_angle_degrees": -30, "torsional_energy_kcal_per_mol": 3.3}
{"n2_c4_c5_f6_angle_degrees": -15, "torsional_energy_kcal_per_mol": 5.4}
{"n2_c4_c5_f6_angle_degrees": 0, "torsional_energy_kcal_per_mol": 6.3}
{"n2_c4_c5_f6_angle_degrees": 15, "torsional_energy_kcal_per_mol": 5.4}
{"n2_c4_c5_f6_angle_degrees": 30, "torsional_energy_kcal_per_mol": 3.3}
{"n2_c4_c5_f6_angle_degrees": 45, "torsional_energy_kcal_per_mol": 1.2}
{"n2_c4_c5_f6_angle_degrees": 60, "torsional_energy_kcal_per_mol": 0.0}
{"n2_c4_c5_f6_angle_degrees": 75, "torsional_energy_kcal_per_mol": 0.0}
{"n2_c4_c5_f6_angle_degrees": 90, "torsional_energy_kcal_per_mol": 0.9}
{"n2_c4_c5_f6_angle_degrees": 105, "torsional_energy_kcal_per_mol": 2.1}
{"n2_c4_c5_f6_angle_degrees": 120, "torsional_energy_kcal_per_mol": 3.7}
{"n2_c4_c5_f6_angle_degrees": 135, "torsional_energy_kcal_per_mol": 3.4}
{"n2_c4_c5_f6_angle_degrees": 150, "torsional_energy_kcal_per_mol": 2.4}
{"n2_c4_c5_f6_angle_degrees": 165, "torsional_energy_kcal_per_mol": 1.5}
{"n2_c4_c5_f6_angle_degrees": 180, "torsional_energy_kcal_per_mol": 1.2}

O=C1C=CC[C@@H](c2ccc([N+](=O)[O-])cc2)C1

{"c9_c10_n11_o12_angle_degrees": -165, "torsional_energy_kcal_per_mol": 0.2}
{"c9_c10_n11_o12_angle_degrees": -150, "torsional_energy_kcal_per_mol": 0.9}
{"c9_c10_n11_o12_angle_degrees": -135, "torsional_energy_kcal_per_mol": 2.1}
{"c9_c10_n11_o12_angle_degrees": -120, "torsional_energy_kcal_per_mol": 3.7}
{"c9_c10_n11_o12_angle_degrees": -105, "torsional_energy_kcal_per_mol": 5.1}
{"c9_c10_n11_o12_angle_degrees": -90, "torsional_energy_kcal_per_mol": 5.6}
{"c9_c10_n11_o12_angle_degrees": -75, "torsional_energy_kcal_per_mol": 5.1}
{"c9_c10_n11_o12_angle_degrees": -60, "torsional_energy_kcal_per_mol": 3.7}
{"c9_c10_n11_o12_angle_degrees": -45, "torsional_energy_kcal_per_mol": 2.2}
{"c9_c10_n11_o12_angle_degrees": -30, "torsional_energy_kcal_per_mol": 0.9}
{"c9_c10_n11_o12_angle_degrees": -15, "torsional_energy_kcal_per_mol": 0.2}
{"c9_c10_n11_o12_angle_degrees": 0, "torsional_energy_kcal_per_mol": 0.0}
{"c9_c10_n11_o12_angle_degrees": 15, "torsional_energy_kcal_per_mol": 0.2}
{"c9_c10_n11_o12_angle_degrees": 30, "torsional_energy_kcal_per_mol": 0.9}
{"c9_c10_n11_o12_angle_degrees": 45, "torsional_energy_kcal_per_mol": 2.2}
{"c9_c10_n11_o12_angle_degrees": 60, "torsional_energy_kcal_per_mol": 3.7}
{"c9_c10_n11_o12_angle_degrees": 75, "torsional_energy_kcal_per_mol": 5.1}
{"c9_c10_n11_o12_angle_degrees": 90, "torsional_energy_kcal_per_mol": 5.6}
{"c9_c10_n11_o12_angle_degrees": 105, "torsional_energy_kcal_per_mol": 5.0}
{"c9_c10_n11_o12_angle_degrees": 120, "torsional_energy_kcal_per_mol": 3.7}
{"c9_c10_n11_o12_angle_degrees": 135, "torsional_energy_kcal_per_mol": 2.1}
{"c9_c10_n11_o12_angle_degrees": 150, "torsional_energy_kcal_per_mol": 0.9}
{"c9_c10_n11_o12_angle_degrees": 165, "torsional_energy_kcal_per_mol": 0.2}
{"c9_c10_n11_o12_angle_degrees": 180, "torsional_energy_kcal_per_mol": 0.0}

C/N=N/C[SiH3]

{"n2_n3_c4_si5_angle_degrees": -165, "torsional_energy_kcal_per_mol": 3.6}
{"n2_n3_c4_si5_angle_degrees": -150, "torsional_energy_kcal_per_mol": 2.5}
{"n2_n3_c4_si5_angle_degrees": -135, "torsional_energy_kcal_per_mol": 1.5}
{"n2_n3_c4_si5_angle_degrees": -120, "torsional_energy_kcal_per_mol": 0.8}
{"n2_n3_c4_si5_angle_degrees": -105, "torsional_energy_kcal_per_mol": 0.7}
{"n2_n3_c4_si5_angle_degrees": -90, "torsional_energy_kcal_per_mol": 0.9}
{"n2_n3_c4_si5_angle_degrees": -75, "torsional_energy_kcal_per_mol": 0.1}
{"n2_n3_c4_si5_angle_degrees": -60, "torsional_energy_kcal_per_mol": 0.6}
{"n2_n3_c4_si5_angle_degrees": -45, "torsional_energy_kcal_per_mol": 0.6}
{"n2_n3_c4_si5_angle_degrees": -30, "torsional_energy_kcal_per_mol": 0.0}
{"n2_n3_c4_si5_angle_degrees": -15, "torsional_energy_kcal_per_mol": 1.0}
{"n2_n3_c4_si5_angle_degrees": 0, "torsional_energy_kcal_per_mol": 0.8}
{"n2_n3_c4_si5_angle_degrees": 15, "torsional_energy_kcal_per_mol": 1.0}
{"n2_n3_c4_si5_angle_degrees": 30, "torsional_energy_kcal_per_mol": 0.0}
{"n2_n3_c4_si5_angle_degrees": 45, "torsional_energy_kcal_per_mol": 0.6}
{"n2_n3_c4_si5_angle_degrees": 60, "torsional_energy_kcal_per_mol": 0.6}
{"n2_n3_c4_si5_angle_degrees": 75, "torsional_energy_kcal_per_mol": 0.1}
{"n2_n3_c4_si5_angle_degrees": 90, "torsional_energy_kcal_per_mol": 0.9}
{"n2_n3_c4_si5_angle_degrees": 105, "torsional_energy_kcal_per_mol": 0.7}
{"n2_n3_c4_si5_angle_degrees": 120, "torsional_energy_kcal_per_mol": 0.8}
{"n2_n3_c4_si5_angle_degrees": 135, "torsional_energy_kcal_per_mol": 1.5}
{"n2_n3_c4_si5_angle_degrees": 150, "torsional_energy_kcal_per_mol": 2.5}
{"n2_n3_c4_si5_angle_degrees": 165, "torsional_energy_kcal_per_mol": 3.6}
{"n2_n3_c4_si5_angle_degrees": 180, "torsional_energy_kcal_per_mol": 4.1}